Calculated electron affinities of radicals (isolated molecules, 298.15 K, ±3 kJ/mol)

radical	anion	electron affinity (kJ/mol)
C=CSC([S])C=C	C=CSC([S-])C=C	248.5
CCC(C)([CH]C(N)=O)c1ccnn1CNc1cccc(O)c1	CCC(C)([CH-]C(N)=O)c1ccnn1CNc1cccc(O)c1	224.9
CCC(C)(CC([NH])=O)c1ccnn1CNc1cccc(O)c1	CCC(C)(CC([NH-])=O)c1ccnn1CNc1cccc(O)c1	331.6
CCC(C)(CC(N)=O)c1ccnn1C[N]c1cccc(O)c1	CCC(C)(CC(N)=O)c1ccnn1C[N-]c1cccc(O)c1	248.8
CCC(C)(CC(N)=O)c1ccnn1CNc1cccc([O])c1	CCC(C)(CC(N)=O)c1ccnn1CNc1cccc([O-])c1	258.0